# Conformers of O=C(OCO)c1nnc[nH]1 (calculated, gas phase, atoms numbered as in the SMILES, hydrogens last, ±0.1 kcal/mol)

conformer	shape	relative energy (kcal/mol)
1	O1-C2-O3-C4 2°; C2-O3-C4-O5 -67°; O3-C4-O5-H13 75°; O1-C2-C6-N7 -178°; hydrogen bond O5-H···O1 2.24 Å	0.00
2	O1-C2-O3-C4 172°; C2-O3-C4-O5 78°; O3-C4-O5-H13 -86°; O1-C2-C6-N7 169°; hydrogen bond O5-H···N7 1.93 Å	0.84
3	O1-C2-O3-C4 1°; C2-O3-C4-O5 -69°; O3-C4-O5-H13 76°; O1-C2-C6-N7 -3°; hydrogen bond O5-H···O1 2.27 Å	1.50
4	O1-C2-O3-C4 -2°; C2-O3-C4-O5 174°; O3-C4-O5-H13 65°; O1-C2-C6-N7 178°	2.99
5	O1-C2-O3-C4 1°; C2-O3-C4-O5 -178°; O3-C4-O5-H13 77°; O1-C2-C6-N7 4°	5.05